**Enthalpies of homolysis (computed, isolated molecules, 298.15 K, ±0.5 kcal/mol)**

CC(C)(C)c1cnco1:

bond  radicals formed            enthalpy of homolysis (kcal/mol)
C-H   CC(C)(C)c1[c]nco1 + [H]    118.9
C-H   CC(C)(C)c1cn[c]o1 + [H]    118.4
C-C   C[C](C)C + [c]1cnco1       111.4
C-H   [CH2]C(C)(C)c1cnco1 + [H]  102.9
C-C   [CH3] + C[C](C)c1cnco1     74.4

CC(C)c1cnco1:

bond  radicals formed         enthalpy of homolysis (kcal/mol)
C-H   CC(C)c1[c]nco1 + [H]    119.1
C-H   CC(C)c1cn[c]o1 + [H]    118.5
C-C   C[CH]C + [c]1cnco1      112.2
C-H   [CH2]C(C)c1cnco1 + [H]  102.5
C-H   C[C](C)c1cnco1 + [H]    83.7
C-C   [CH3] + C[CH]c1cnco1    75.0

COC(=O)c1cnco1:

bond  radicals formed           enthalpy of homolysis (kcal/mol)
C-H   COC(=O)c1[c]nco1 + [H]    119.8
C-H   COC(=O)c1cn[c]o1 + [H]    119.3
C-C   CO[C]=O + [c]1cnco1       114.1
C-O   C[O] + O=[C]c1cnco1       100.0
C-H   [CH2]OC(=O)c1cnco1 + [H]  99.5
C-O   [CH3] + [O]C(=O)c1cnco1   89.6

COc1ccc(-c2cnco2)cc1:

bond  radicals formed                 enthalpy of homolysis (kcal/mol)
C-C   COc1cc[c]cc1 + [c]1cnco1        130.0
C-H   COc1ccc(-c2cn[c]o2)cc1 + [H]    118.9
C-H   COc1ccc(-c2[c]nco2)cc1 + [H]    118.7
C-H   COc1c[c]c(-c2cnco2)cc1 + [H]    112.9
C-H   COc1[c]cc(-c2cnco2)cc1 + [H]    112.8
C-O   C[O] + [c]1ccc(-c2cnco2)cc1     102.4
C-H   [CH2]Oc1ccc(-c2cnco2)cc1 + [H]  97.8
C-O   [CH3] + [O]c1ccc(-c2cnco2)cc1   62.1

CS(=O)(=O)c1cnco1:

bond  radicals formed              enthalpy of homolysis (kcal/mol)
C-H   CS(=O)(=O)c1[c]nco1 + [H]    120.8
C-H   CS(=O)(=O)c1cn[c]o1 + [H]    119.6
C-H   [CH2]S(=O)(=O)c1cnco1 + [H]  104.3
C-S   C[S](=O)=O + [c]1cnco1       85.9
C-S   [CH3] + O=[S](=O)c1cnco1     73.9

CS(=O)c1cnco1:

bond  radicals formed          enthalpy of homolysis (kcal/mol)
C-H   CS(=O)c1[c]nco1 + [H]    119.7
C-H   CS(=O)c1cn[c]o1 + [H]    119.0
C-H   [CH2]S(=O)c1cnco1 + [H]  102.6
C-S   C[S]=O + [c]1cnco1       69.6
C-S   [CH3] + O=[S]c1cnco1     51.5

C[Si](C)(C)c1cnco1:

bond  radicals formed               enthalpy of homolysis (kcal/mol)
C-H   C[Si](C)(C)c1cn[c]o1 + [H]    118.4
C-H   C[Si](C)(C)c1[c]nco1 + [H]    118.4
C-Si  C[Si](C)C + [c]1cnco1         115.6
C-H   [CH2][Si](C)(C)c1cnco1 + [H]  101.5
C-Si  [CH3] + C[Si](C)c1cnco1       92.2

Cc1ccc(-c2cnco2)cc1:

bond  radicals formed                enthalpy of homolysis (kcal/mol)
C-C   Cc1cc[c]cc1 + [c]1cnco1        129.2
C-H   Cc1ccc(-c2cn[c]o2)cc1 + [H]    118.9
C-H   Cc1ccc(-c2[c]nco2)cc1 + [H]    118.7
C-H   Cc1c[c]c(-c2cnco2)cc1 + [H]    113.7
C-H   Cc1[c]cc(-c2cnco2)cc1 + [H]    112.8
C-C   [CH3] + [c]1ccc(-c2cnco2)cc1   103.8
C-H   [CH2]c1ccc(-c2cnco2)cc1 + [H]  88.2